**Calculated conformers (isolated molecules, atoms numbered as in the SMILES, hydrogens last, machine-learned potential, ±0.1 kcal/mol)**

N[C@H]1CC[C@@H](C(F)(F)OC(=O)c2cnn[nH]2)OC1

conformer: shape | relative energy (kcal/mol)
- 1: H19-N1-C2-C3 50°; C4-C5-C6-F7 44°; C5-C6-O9-C10 52°; C6-O9-C10-O11 7°; O9-C10-C12-C13 3°; N1 on C2 axial; C6 on C5 equatorial | 0.00
- 2: H19-N1-C2-C3 166°; C4-C5-C6-F7 -59°; C5-C6-O9-C10 -179°; C6-O9-C10-O11 -4°; O9-C10-C12-C13 -3°; N1 on C2 axial; C6 on C5 equatorial | 1.58
- 3: H19-N1-C2-C3 -69°; C4-C5-C6-F7 60°; C5-C6-O9-C10 180°; C6-O9-C10-O11 0°; O9-C10-C12-C13 0°; N1 on C2 axial; C6 on C5 equatorial | 2.14
- 4: H19-N1-C2-C3 -69°; C4-C5-C6-F7 66°; C5-C6-O9-C10 -62°; C6-O9-C10-O11 6°; O9-C10-C12-C13 -177°; N1 on C2 axial; C6 on C5 equatorial | 2.16
- 5: H19-N1-C2-C3 -76°; C4-C5-C6-F7 58°; C5-C6-O9-C10 -179°; C6-O9-C10-O11 -7°; O9-C10-C12-C13 174°; N1 on C2 axial; C6 on C5 equatorial | 2.25

C=C[C@H](O/C=C/CC(C)=O)c1cccs1

- 1: C1-C2-C3-O4 134°; C2-C3-O4-C5 167°; C3-O4-C5-C6 -6°; C5-C6-C7-C8 -116°; C6-C7-C8-C9 48° | 0.00
- 2: C1-C2-C3-O4 -125°; C2-C3-O4-C5 170°; C3-O4-C5-C6 -4°; C5-C6-C7-C8 -118°; C6-C7-C8-C9 44° | 0.77
- 3: C1-C2-C3-O4 -2°; C2-C3-O4-C5 169°; C3-O4-C5-C6 -1°; C5-C6-C7-C8 -106°; C6-C7-C8-C9 -42° | 1.03
- 4: C1-C2-C3-O4 133°; C2-C3-O4-C5 162°; C3-O4-C5-C6 4°; C5-C6-C7-C8 112°; C6-C7-C8-C9 49° | 1.52
- 5: C1-C2-C3-O4 -125°; C2-C3-O4-C5 168°; C3-O4-C5-C6 -5°; C5-C6-C7-C8 -135°; C6-C7-C8-C9 163° | 1.55

C=C[C@H](O/C=C\CC(C)=O)c1cccs1

- 1: C1-C2-C3-O4 -123°; C2-C3-O4-C5 172°; C3-O4-C5-C6 -176°; C5-C6-C7-C8 -101°; C6-C7-C8-C9 76° | 0.00
- 2: C1-C2-C3-O4 3°; C2-C3-O4-C5 174°; C3-O4-C5-C6 171°; C5-C6-C7-C8 54°; C6-C7-C8-C9 44° | 0.19
- 3: C1-C2-C3-O4 8°; C2-C3-O4-C5 163°; C3-O4-C5-C6 151°; C5-C6-C7-C8 -61°; C6-C7-C8-C9 -48° | 0.20
- 4: C1-C2-C3-O4 -122°; C2-C3-O4-C5 173°; C3-O4-C5-C6 165°; C5-C6-C7-C8 100°; C6-C7-C8-C9 -81° | 0.27
- 5: C1-C2-C3-O4 -123°; C2-C3-O4-C5 65°; C3-O4-C5-C6 170°; C5-C6-C7-C8 97°; C6-C7-C8-C9 -78° | 0.33